**Bond lengths and angles, computed (gas phase, atoms numbered as in the SMILES, hydrogens last)**

**C[P@@H]OC(F)(F)F**

bond,length (Å)
C1-P2,1.822
P2-O3,1.695
O3-C4,1.339
C4-F5,1.339
C4-F6,1.334
C4-F7,1.323

angle,value (degrees)
C1-P2-O3,98.5
P2-O3-C4,118.4
O3-C4-F5,112.1
O3-C4-F6,112.7
O3-C4-F7,108.8
F5-C4-F6,106.9
F5-C4-F7,108.0
F6-C4-F7,108.1

**CC(C)c1cncc(C(C)C)c1**

bond,length (Å)
C1-C2,1.528
C2-C3,1.527
C2-C4,1.508
C4:C5,1.394
C5:N6,1.334
N6:C7,1.334
C7:C8,1.394
C8-C9,1.508
C9-C10,1.527
C9-C11,1.528
C8:C12,1.392
C12:C4,1.391

angle,value (degrees)
C1-C2-C3,110.7
C1-C2-C4,111.3
C3-C2-C4,111.3
C2-C4-C5,121.0
C2-C4-C12,122.0
C5-C4-C12,117.1
C4-C5-N6,124.3
C5-N6-C7,117.1
N6-C7-C8,124.3
C7-C8-C9,121.0
C7-C8-C12,117.1
C9-C8-C12,122.0
C8-C9-C10,111.3
C8-C9-C11,111.3